Conformers of CC[C@@H]1CC[C@H](CN)C1=O, calculated (isolated molecules, atoms numbered as in the SMILES, hydrogens last, from a machine-learned potential, ±0.1 kcal/mol):

conformer: shape, ΔE (kcal/mol)
1: C1-C2-C3-C4 -72°; C5-C6-C7-N8 -64°; C6-C7-N8-H24 -78°, 0.00
2: C1-C2-C3-C4 -175°; C5-C6-C7-N8 -67°; C6-C7-N8-H24 164°, 0.19
3: C1-C2-C3-C4 -74°; C5-C6-C7-N8 170°; C6-C7-N8-H24 -179°; hydrogen bond N8-H···O10 2.30 Å, 0.50
4: C1-C2-C3-C4 -64°; C5-C6-C7-N8 180°; C6-C7-N8-H24 50°, 0.62
5: C1-C2-C3-C4 -73°; C5-C6-C7-N8 -63°; C6-C7-N8-H24 58°, 1.14